Calculated enthalpies of homolysis of CC(=O)NCC(=N)N (isolated molecules, 298.15 K, machine-learned potential, ±0.5 kcal/mol)

bond: radicals formed; enthalpy of homolysis (kcal/mol)
C-C: [CH2]NC(C)=O + N=[C]N; 85.4
C-H: CC(=O)N[CH]C(=N)N + hydrogen atom, [H]; 87.9
C-C: methyl radical, [CH3] + N=C(N)CN[C]=O; 90.1
C-N: CC([NH])=O + [CH2]C(=N)N; 90.9
N-H: CC(=O)NCC(=[N])N + hydrogen atom, [H]; 96.2
C-N: acetyl radical, C[C]=O + [NH]CC(=N)N; 97.1
C-H: [CH2]C(=O)NCC(=N)N + hydrogen atom, [H]; 98.5
C-N: CC(=O)NC[C]=N + amino radical, [NH2]; 99.0
N-H: CC(=O)NCC([NH])=N + hydrogen atom, [H]; 102.2
N-H: CC(=O)[N]CC(=N)N + hydrogen atom, [H]; 109.4